**Enthalpies of homolysis (calculated, gas phase, 298.15 K, ±1.9 kJ/mol)**

**CC1CC1P(C)C**

| bond | radicals formed | enthalpy of homolysis (kJ/mol) |
| --- | --- | --- |
| C-C | methyl radical, [CH3] + CP(C)C1[CH]C1 | 412.3 |
| C-P | CC1[CH]C1 + C[P]C | 348.2 |
| C-P | C[P]C1CC1C + methyl radical, [CH3] | 312.1 |
| C-H | [CH2]C1CC1P(C)C + hydrogen atom, [H] | 411.7 |
| C-H | C[C]1CC1P(C)C + hydrogen atom, [H] | 441.5 |
| C-H | CC1[CH]C1P(C)C + hydrogen atom, [H] | 454.3 |
| C-H | CC1C[C]1P(C)C + hydrogen atom, [H] | 423.2 |
| C-H | [CH2]P(C)C1CC1C + hydrogen atom, [H] | 408.1 |

**CC1CC1SCO**

| bond | radicals formed | enthalpy of homolysis (kJ/mol) |
| --- | --- | --- |
| C-C | methyl radical, [CH3] + OCSC1[CH]C1 | 413.6 |
| C-S | CC1[CH]C1 + OC[S] | 351.0 |
| C-S | CC1CC1[S] + [CH2]O | 286.5 |
| C-O | [CH2]SC1CC1C + hydroxyl radical, [OH] | 369.9 |
| C-H | [CH2]C1CC1SCO + hydrogen atom, [H] | 413.6 |
| C-H | C[C]1CC1SCO + hydrogen atom, [H] | 442.1 |
| C-H | CC1[CH]C1SCO + hydrogen atom, [H] | 455.5 |
| C-H | CC1C[C]1SCO + hydrogen atom, [H] | 424.4 |
| C-H | CC1CC1S[CH]O + hydrogen atom, [H] | 389.8 |
| O-H | CC1CC1SC[O] + hydrogen atom, [H] | 436.7 |

**CC1CC2CCCC12**

| bond | radicals formed | enthalpy of homolysis (kJ/mol) |
| --- | --- | --- |
| C-C | methyl radical, [CH3] + [CH]1CC2CCCC12 | 374.2 |
| C-H | [CH2]C1CC2CCCC12 + hydrogen atom, [H] | 422.0 |
| C-H | C[C]1CC2CCCC12 + hydrogen atom, [H] | 405.5 |
| C-H | CC1[CH]C2CCCC12 + hydrogen atom, [H] | 419.2 |
| C-H | CC1C[C]2CCCC21 + hydrogen atom, [H] | 426.9 |
| C-H | CC1CC2[CH]CCC12 + hydrogen atom, [H] | 408.6 |
| C-H | CC1CC2C[CH]CC12 + hydrogen atom, [H] | 414.4 |
| C-H | CC1CC2CC[CH]C12 + hydrogen atom, [H] | 408.5 |
| C-H | CC1CC2CCC[C]12 + hydrogen atom, [H] | 427.2 |

**CC1CCC(F)SC1**

| bond | radicals formed | enthalpy of homolysis (kJ/mol) |
| --- | --- | --- |
| C-C | methyl radical, [CH3] + FC1CC[CH]CS1 | 371.1 |
| C-F | CC1CC[CH]SC1 + fluorine atom, [F] | 451.7 |
| C-H | [CH2]C1CCC(F)SC1 + hydrogen atom, [H] | 426.9 |
| C-H | C[C]1CCC(F)SC1 + hydrogen atom, [H] | 404.1 |
| C-H | CC1[CH]CC(F)SC1 + hydrogen atom, [H] | 417.7 |
| C-H | CC1C[CH]C(F)SC1 + hydrogen atom, [H] | 414.8 |
| C-H | CC1CC[C](F)SC1 + hydrogen atom, [H] | 403.1 |
| C-H | CC1[CH]SC(F)CC1 + hydrogen atom, [H] | 400.8 |

**CC1CCC(N)(O)O1**

| bond | radicals formed | enthalpy of homolysis (kJ/mol) |
| --- | --- | --- |
| C-C | methyl radical, [CH3] + NC1(O)CC[CH]O1 | 365.1 |
| C-N | CC1CC[C](O)O1 + amino radical, [NH2] | 382.7 |
| C-O | CC1CC[C](N)O1 + hydroxyl radical, [OH] | 419.7 |
| C-H | [CH2]C1CCC(N)(O)O1 + hydrogen atom, [H] | 431.0 |
| C-H | C[C]1CCC(N)(O)O1 + hydrogen atom, [H] | 391.6 |
| C-H | CC1[CH]CC(N)(O)O1 + hydrogen atom, [H] | 415.2 |
| C-H | CC1C[CH]C(N)(O)O1 + hydrogen atom, [H] | 415.7 |
| N-H | CC1CCC([NH])(O)O1 + hydrogen atom, [H] | 436.9 |
| O-H | CC1CCC(N)([O])O1 + hydrogen atom, [H] | 444.2 |

**CC1CCC(N)SC1**

| bond | radicals formed | enthalpy of homolysis (kJ/mol) |
| --- | --- | --- |
| C-C | methyl radical, [CH3] + NC1CC[CH]CS1 | 370.5 |
| C-N | CC1CC[CH]SC1 + amino radical, [NH2] | 341.5 |
| C-H | [CH2]C1CCC(N)SC1 + hydrogen atom, [H] | 426.0 |
| C-H | C[C]1CCC(N)SC1 + hydrogen atom, [H] | 403.8 |
| C-H | CC1[CH]CC(N)SC1 + hydrogen atom, [H] | 415.0 |
| C-H | CC1C[CH]C(N)SC1 + hydrogen atom, [H] | 412.4 |
| C-H | CC1CC[C](N)SC1 + hydrogen atom, [H] | 376.4 |
| N-H | CC1CCC([NH])SC1 + hydrogen atom, [H] | 418.0 |
| C-H | CC1[CH]SC(N)CC1 + hydrogen atom, [H] | 395.4 |

**CC1CCC(S)C1CO**

| bond | radicals formed | enthalpy of homolysis (kJ/mol) |
| --- | --- | --- |
| C-C | methyl radical, [CH3] + OCC1[CH]CCC1S | 364.3 |
| C-S | CC1CC[CH]C1CO + sulfanyl radical, [SH] | 307.3 |
| C-C | CC1[CH]C(S)CC1 + [CH2]O | 355.4 |
| C-O | [CH2]C1C(C)CCC1S + hydroxyl radical, [OH] | 394.9 |
| C-H | [CH2]C1CCC(S)C1CO + hydrogen atom, [H] | 425.1 |
| C-H | C[C]1CCC(S)C1CO + hydrogen atom, [H] | 397.8 |
| C-H | CC1[CH]CC(S)C1CO + hydrogen atom, [H] | 407.3 |
| C-H | CC1C[CH]C(S)C1CO + hydrogen atom, [H] | 400.9 |
| C-H | CC1CC[C](S)C1CO + hydrogen atom, [H] | 378.6 |
| S-H | CC1CCC([S])C1CO + hydrogen atom, [H] | 366.5 |
| C-H | CC1CCC(S)[C]1CO + hydrogen atom, [H] | 397.8 |
| C-H | CC1CCC(S)C1[CH]O + hydrogen atom, [H] | 395.4 |
| O-H | CC1CCC(S)C1C[O] + hydrogen atom, [H] | 439.4 |

**CC1CCC1(N)N(C)C**

| bond | radicals formed | enthalpy of homolysis (kJ/mol) |
| --- | --- | --- |
| C-C | methyl radical, [CH3] + CN(C)C1(N)[CH]CC1 | 385.0 |
| C-N | CC1CC[C]1N(C)C + amino radical, [NH2] | 343.4 |
| C-N | CC1CC[C]1N + C[N]C | 321.2 |
| C-N | C[N]C1(N)CCC1C + methyl radical, [CH3] | 327.0 |
| C-H | [CH2]C1CCC1(N)N(C)C + hydrogen atom, [H] | 412.9 |
| C-H | C[C]1CCC1(N)N(C)C + hydrogen atom, [H] | 409.3 |
| C-H | CC1[CH]CC1(N)N(C)C + hydrogen atom, [H] | 419.1 |
| C-H | CC1C[CH]C1(N)N(C)C + hydrogen atom, [H] | 426.2 |
| N-H | CC1CCC1([NH])N(C)C + hydrogen atom, [H] | 414.8 |
| C-H | [CH2]N(C)C1(N)CCC1C + hydrogen atom, [H] | 379.0 |